Calculated enthalpies of isomers (gas phase, 298.15 K)

C11H14 (±0.9 kJ/mol):

isomer: ΔH relative to the lowest isomer listed (kJ/mol)
C#C/C(=C\C1CCC1)C1CC1: 0.0
C#C/C(=C/C1CCC1)C1CC1: 6.5

C14H20N4O3Si (±4 kJ/mol):

C[C@@H](c1coc(C#N)n1)[C@@H](c1cnno1)[C@H](CO)[Si](C)(C)C: 0.0
C[Si](C)([C@@H]1CCCCN1)[C@H](C#N)Oc1cc([N+](=O)[O-])ccn1: 90.1

C14H11Cl (±3 kJ/mol):

Clc1ccc(/C=C/c2ccccc2)cc1: 0.0
C=Cc1ccc(-c2ccc(Cl)cc2)cc1: 2.4
C=Cc1cccc(-c2ccc(Cl)cc2)c1: 2.9
C#C/C=C/C=C/C=C/c1ccc(Cl)cc1: 247.4

C9H17NO2S (±2 kJ/mol):

CN(C)[C@@H]1CCC=C[C@H]1S(C)(=O)=O: 176.2
CC(=O)N[C@@H]1[C@H](CCO)CS[C@@H]1C: 0.0
COC(=O)[C@@H]1SCNC[C@@H]1C(C)C: 72.9